A distorted molecule: calculated positions (bohr), relaxed positions (bohr), forces (hartree/bohr, ±0.00018) and work on the way back, half of force times distance (hartree); atoms in the order of the SMILES, hydrogens last

# CC#C[C@H](O)C(=O)C[S@@](C)=O

Positions:
C1 2.188 -4.088 -4.604
C2 1.084 -3.403 -2.174
C3 -0.114 -2.709 0.446
C4 -0.978 -2.143 2.262
O5 -3.614 -1.906 2.162
C6 0.335 0.278 3.218
O7 2.555 0.290 3.742
C8 -1.244 2.647 3.450
S9 -2.080 4.068 0.430
C10 0.984 3.938 -1.012
O11 -3.701 2.231 -0.959
H12 3.958 -5.101 -4.330
H13 2.569 -2.412 -5.734
H14 0.908 -5.300 -5.663
H15 -0.554 -3.589 3.667
H16 -4.010 -0.759 0.776
H17 -3.054 2.273 4.354
H18 -0.179 4.068 4.491
H19 2.346 4.897 0.193
H20 0.810 4.911 -2.813
H21 1.513 1.972 -1.307

Relaxed positions:
C1 2.188 -4.088 -4.604
C2 1.084 -3.403 -2.174
C3 0.163 -2.869 -0.158
C4 -0.978 -2.143 2.262
O5 -3.614 -1.906 2.162
C6 0.335 0.278 3.218
O7 2.555 0.290 3.742
C8 -1.244 2.647 3.450
S9 -2.080 4.068 0.430
C10 0.984 3.938 -1.012
O11 -3.701 2.231 -0.959
H12 3.958 -5.101 -4.330
H13 2.569 -2.412 -5.734
H14 0.908 -5.300 -5.663
H15 -0.554 -3.589 3.667
H16 -4.010 -0.759 0.776
H17 -3.054 2.273 4.354
H18 -0.179 4.068 4.491
H19 2.346 4.897 0.193
H20 0.810 4.911 -2.813
H21 1.513 1.972 -1.307

Forces:
C1 0.0007 0.0004 -0.0007
C2 -0.1018 0.0611 0.2228
C3 0.3617 -0.2285 -0.7629
C4 -0.2240 0.1461 0.4872
O5 -0.0378 0.0079 0.0162
C6 0.0093 0.0166 0.0231
O7 -0.0047 -0.0004 -0.0022
C8 -0.0014 0.0005 -0.0021
S9 -0.0009 -0.0003 -0.0008
C10 -0.0001 0.0000 -0.0005
O11 0.0003 0.0015 0.0005
H12 0.0005 -0.0007 0.0005
H13 0.0003 0.0009 -0.0007
H14 -0.0009 -0.0010 0.0001
H15 -0.0036 -0.0020 0.0215
H16 0.0015 -0.0011 -0.0016
H17 0.0005 -0.0004 -0.0002
H18 0.0003 -0.0006 -0.0004
H19 0.0003 0.0005 0.0004
H20 0.0000 0.0000 0.0000
H21 -0.0002 -0.0004 -0.0002

Work:
C1 0.0000
C2 0.0000
C3 0.2988
C4 0.0000
O5 0.0000
C6 0.0000
O7 0.0000
C8 0.0000
S9 0.0000
C10 0.0000
O11 0.0000
H12 0.0000
H13 0.0000
H14 0.0000
H15 0.0000
H16 0.0000
H17 0.0000
H18 0.0000
H19 0.0000
H20 0.0000
H21 0.0000

Sum of the work: 0.2988 hartree. Energy above the relaxed shape: 0.2784 hartree